**Calculated acidities of NC=CCC1CC1 (isolated molecules, 298.15 K, machine-learned potential, ±1.8 kJ/mol)**

{"ion_formed": "[NH-]C=CCC1CC1", "atom": "N", "deprotonation_enthalpy_kj_per_mol": 1554}